Proton affinities, computed (isolated molecules, 298.15 K, machine-learned potential, ±0.02 eV)

COCOC[N+](=O)[O-]

ion formed,atom,proton affinity (eV)
C[OH+]COC[N+](=O)[O-],O,8.421

Nc1nc(C(=O)O)cs1

ion formed,atom,proton affinity (eV)
Nc1[nH+]c(C(=O)O)cs1,N,9.554
Nc1nc(C(O)=[OH+])cs1,O,8.980
[NH3+]c1nc(C(=O)O)cs1,N,8.389
Nc1nc(C(=O)[OH2+])cs1,O,8.099

[C-]#[N+]CCO

ion formed,atom,proton affinity (eV)
[C-]#[N+]CC[OH2+],O,7.633

CN(O)c1nnns1

ion formed,atom,proton affinity (eV)
CN(O)c1[nH+]nns1,N,9.059
CN(O)c1n[nH+]ns1,N,8.988
CN(O)c1nn[nH+]s1,N,8.863
C[NH+](O)c1nnns1,N,8.082

COc1ccc(C=NC(=O)CC#N)cc1

ion formed,atom,proton affinity (eV)
COc1ccc(C=[NH+]C(=O)CC#N)cc1,N,9.739
COc1ccc(C=NC(=[OH+])CC#N)cc1,O,9.219
COc1ccc(C=NC(=O)CC#[NH+])cc1,N,8.541
C[OH+]c1ccc(C=NC(=O)CC#N)cc1,O,7.851

CC(=O)Nc1cnc(C#N)cn1

ion formed,atom,proton affinity (eV)
CC(=[OH+])Nc1cnc(C#N)cn1,O,8.930
CC(=O)Nc1cnc(C#[NH+])cn1,N,8.380

OOCC(F)(F)F

ion formed,atom,proton affinity (eV)
[OH2+]OCC(F)(F)F,O,7.043
O[OH+]CC(F)(F)F,O,6.986

C=CC(SC=CS)C(C)C

ion formed,atom,proton affinity (eV)
C=CC([SH+]C=CS)C(C)C,S,8.852
C=CC(SC=C[SH2+])C(C)C,S,8.388

NC1CCN(S)CC1

ion formed,atom,proton affinity (eV)
[NH3+]C1CCN(S)CC1,N,9.611
NC1CC[NH+](S)CC1,N,9.598
NC1CCN([SH2+])CC1,S,8.382

O=C(Cc1ccc([N+](=O)[O-])cc1)OO[N+](=O)[O-]

ion formed,atom,proton affinity (eV)
O=[N+]([O-])OOC(=[OH+])Cc1ccc([N+](=O)[O-])cc1,O,7.834

Cc1nnc(CCOc2ncc[nH]2)c2cc[nH]c12

ion formed,atom,proton affinity (eV)
Cc1n[nH+]c(CCOc2ncc[nH]2)c2cc[nH]c12,N,10.875
Cc1nnc(CCOc2[nH]cc[nH+]2)c2cc[nH]c12,N,10.777
Cc1[nH+]nc(CCOc2ncc[nH]2)c2cc[nH]c12,N,10.468